Electron affinities of radicals, calculated (isolated molecules, 298.15 K, from a machine-learned potential, ±2 kJ/mol):

radical	anion	electron affinity (kJ/mol)
[C]#CCCC(=O)NCC(C)C	[C-]#CCCC(=O)NCC(C)C	340.6
C#CC[CH]C(=O)NCC(C)C	C#CC[CH-]C(=O)NCC(C)C	155.9
C#CCCC(=O)[N]CC(C)C	C#CCCC(=O)[N-]CC(C)C	280.3
[C]#CCCC(=O)NCN	[C-]#CCCC(=O)NCN	348.7
C#CC[CH]C(=O)NCN	C#CC[CH-]C(=O)NCN	171.7
C#CCCC(=O)[N]CN	C#CCCC(=O)[N-]CN	285.1
C#CCCC(=O)NC[NH]	C#CCCC(=O)NC[NH-]	146.8
[C]#CCCC(=O)NCc1ccc(C(F)(F)F)cc1	[C-]#CCCC(=O)NCc1ccc(C(F)(F)F)cc1	367.3
C#CC[CH]C(=O)NCc1ccc(C(F)(F)F)cc1	C#CC[CH-]C(=O)NCc1ccc(C(F)(F)F)cc1	193.3
C#CCCC(=O)[N]Cc1ccc(C(F)(F)F)cc1	C#CCCC(=O)[N-]Cc1ccc(C(F)(F)F)cc1	317.2
[C]#CCCNC(=O)CCC(C)=O	[C-]#CCCNC(=O)CCC(C)=O	337.6
C#CCC[N]C(=O)CCC(C)=O	C#CCC[N-]C(=O)CCC(C)=O	293.5
C#CCCNC(=O)[CH]CC(C)=O	C#CCCNC(=O)[CH-]CC(C)=O	196.1
C#CCCNC(=O)C[CH]C(C)=O	C#CCCNC(=O)C[CH-]C(C)=O	244.0
C#CCCNC(=O)CCC([CH2])=O	C#CCCNC(=O)CCC([CH2-])=O	255.4